**Reaction enthalpies from bond strengths (computed, isolated molecules, 298.15 K, bond dissociation enthalpies in kcal/mol, machine-learned potential, ±0.4 kcal/mol)**

CC(C#N)C=O + hydrogen chloride (Cl) -> CC(Cl)C#N + formaldehyde (C=O)
Broken: C-C in CC(C#N)C=O 72.1, Cl-H in hydrogen chloride (Cl) 103.0
Formed: C-Cl in CC(Cl)C#N 71.3, C-H in formaldehyde (C=O) 88.1
ΔH = 175.1 - 159.4 = 15.7 kcal/mol